Torsional profiles, computed (isolated molecules, the rest relaxed at each angle, atoms numbered as in the SMILES, hydrogens last, machine-learned potential, ±0.1 kcal/mol)

**FC(F)(F)c1ccc(-c2ccco2)cc1**

F1-C2-C5-C6 angle (degrees): torsional energy (kcal/mol)
- 0: 0.0
- 30: 0.0
- 60: 0.0
- 90: 0.0
- 120: 0.0
- 150: 0.0
- 180: 0.0
- 210: 0.0
- 240: 0.0
- 270: 0.0
- 300: 0.0
- 330: 0.0

**CS(=O)(=O)C1=NOCC1**

C1-S2-C5-N6 angle (degrees): torsional energy (kcal/mol)
- 0: 0.0
- 30: 0.8
- 60: 2.3
- 90: 3.0
- 120: 3.8
- 150: 5.5
- 180: 7.4
- 210: 5.5
- 240: 3.8
- 270: 3.0
- 300: 2.3
- 330: 0.8